**Computed reaction energies (isolated molecules, 298.15 K, ±3 kJ/mol)**

| reaction | reaction enthalpy (kJ/mol) |
| --- | --- |
| FC(F)COCS + C -> CC(F)F + COCS | 7 |
| NC1CCCC(O)C1 + ClCl -> NC1CCCC(O)(Cl)C1 + Cl | -146 |
| CCCC(=O)OCC=O + ClCl -> CCCC(=O)OC(Cl)C=O + Cl | -110 |
| O=C(O)C1CCNCC1 + ClCl -> O=C(O)C1CCNCC1Cl + Cl | -132 |
| O=[N+]([O-])c1cscn1 + O[N+](=O)[O-] -> O=[N+]([O-])c1csc([N+](=O)[O-])n1 + O | -87 |
| CC(=O)N(C)CCN + ClCl -> CC(=O)N(CCl)CCN + Cl | -132 |
| C=CCC=CCN(C)C + C=CC=C -> C=CCC1CC=CCC1CN(C)C | -161 |
| OB(O)c1sccc1F + ClCl -> OB(O)c1sc(Cl)cc1F + Cl | -106 |
| C1CC2CC2C1 + [H][H] -> CC1CCCC1 | -142 |
| NC1CCCC(F)C1 + ClCl -> NC1CCCC(F)C1Cl + Cl | -127 |
| CC=C=CBr + Br -> CCC(Br)=CBr | -117 |